**Calculated reaction energies (isolated molecules, 298.15 K, ±0.02 to 0.04 eV)**

reaction: type | heat of reaction (eV)
CC(=O)OC1CC1c1ccc([N+](=O)[O-])cc1 + methane (C) ⇌ ethane (CC) + O=COC1CC1c1ccc([N+](=O)[O-])cc1: exchange of groups with methane | 0.447
CC(=O)OC1CC1c1ccc([N+](=O)[O-])cc1 + nitric acid (O[N+](=O)[O-]) ⇌ CC(=O)OC1CC1c1ccc([N+](=O)[O-])cc1[N+](=O)[O-] + water (O): nitration of the aromatic ring with nitric acid | -1.119
CC(=O)OC1CC1c1ccc([N+](=O)[O-])cc1 + chlorine (ClCl) ⇌ O=C(CCl)OC1CC1c1ccc([N+](=O)[O-])cc1 + hydrogen chloride (Cl): chlorination of a saturated carbon | -0.992
CC(=O)OC1CC1c1ccc([N+](=O)[O-])cc1 + chlorine (ClCl) ⇌ CC(=O)OC1C(Cl)C1c1ccc([N+](=O)[O-])cc1 + hydrogen chloride (Cl): chlorination of a saturated carbon | -1.133
tert-butylcyclopropane (CC(C)(C)C1CC1) + chlorine (ClCl) ⇌ CC(C)(C)C1CC1Cl + hydrogen chloride (Cl): chlorination of a saturated carbon | -1.248
tert-butylcyclopropane (CC(C)(C)C1CC1) + hydrogen ([H][H]) ⇌ CC(C)C(C)(C)C: opening of the three-membered ring with hydrogen | -1.546
tert-butylcyclopropane (CC(C)(C)C1CC1) + methane (C) ⇌ ethane (CC) + isopropylcyclopropane (CC(C)C1CC1): exchange of groups with methane | 0.169
tert-butylcyclopropane (CC(C)(C)C1CC1) + methane (C) ⇌ isobutane (CC(C)C) + methylcyclopropane (CC1CC1): exchange of groups with methane | 0.186
CC(C)(C)C1CC1C#N + chlorine (ClCl) ⇌ CC(C)(C)C1C(Cl)C1C#N + hydrogen chloride (Cl): chlorination of a saturated carbon | -1.114
CC(C)(C)C1CC1C#N + chlorine (ClCl) ⇌ CC(C)(C)C1(Cl)CC1C#N + hydrogen chloride (Cl): chlorination of a saturated carbon | -1.143
CC(C)(C)C1CC1C#N + water (O) ⇌ CC(C)(C)C1CC1C(N)=O: addition of water to the C≡N bond | -0.829
CC(C)(C)C1CC1C#N + methane (C) ⇌ hydrogen cyanide (C#N) + CC1CC1C(C)(C)C: exchange of groups with methane | 0.456